Calculated reaction energies (gas phase, 298.15 K, ±3 kJ/mol)

| reaction | type | reaction enthalpy (kJ/mol) | Gibbs energy of reaction (kJ/mol) | log10 K |
| --- | --- | --- | --- | --- |
| C=CC(O)c1ccc(Cl)cc1 + O[N+](=O)[O-] = C=CC(O)c1ccc(Cl)c([N+](=O)[O-])c1 + O | nitration of the aromatic ring with nitric acid | -99.2 | -93.0 | 16.3 |
| C=CC(O)c1ccc(Cl)cc1 + O[N+](=O)[O-] = C=CC(O)c1ccc(Cl)cc1[N+](=O)[O-] + O | nitration of the aromatic ring with nitric acid | -113.7 | -104.7 | 18.3 |
| C=CC(O)c1ccc(OC)cc1 + Br = COc1ccc(C(O)C(C)Br)cc1 | addition of hydrogen bromide to the C=C bond | -91.1 | -43.6 | 7.6 |
| C=CC(O)c1ccc(OC)cc1 + ClCl = C=CC(O)c1ccc(OC)c(Cl)c1 + Cl | chlorination of the aromatic ring | -116.5 | -113.5 | 19.9 |
| C=CC(O)c1ccco1 + Cl = OC(CCCl)c1ccco1 | addition of hydrogen chloride to the C=C bond | -68.4 | -23.0 | 4.0 |
| C=CC(O)c1ccco1 + ClCl = C=CC(O)c1ccc(Cl)o1 + Cl | chlorination of the aromatic ring | -109.4 | -107.5 | 18.8 |
| C=CC(O)c1ccncc1 + ClCl = C=CC(O)(Cl)c1ccncc1 + Cl | chlorination of a saturated carbon | -133.0 | -128.7 | 22.5 |
| C=CC(O)c1ccncc1 + O[N+](=O)[O-] = C=CC(O)c1ccncc1[N+](=O)[O-] + O | nitration of the aromatic ring with nitric acid | -111.3 | -103.8 | 18.2 |